Bonds broken and formed (calculated, gas phase, 298.15 K, bond dissociation enthalpies in kJ/mol, ±2 kJ/mol)

O=C1CC(Oc2ccccc2)CO1 + ammonia, N → aniline, Nc1ccccc1 + O=C1CC(O)CO1; broken C-O in O=C1CC(Oc2ccccc2)CO1 430, N-H in ammonia, N 449; formed C-N in aniline, Nc1ccccc1 435, O-H in O=C1CC(O)CO1 446; ΔH 879 - 881 = -2 kJ/mol